Geometry and vibrations of O=C(O)c1ccc(C(F)F)cc1, C8H6F2O2, calculated (isolated molecules, Å, at the energy minimum):

18
O=C(O)c1ccc(C(F)F)cc1 C8H6F2O2
C -1.3251 0.2745 -0.3997
C 1.3469 -0.1785 0.2388
H -2.3683 0.4405 -0.6249
H -0.5781 1.3352 -2.1077
H 2.3483 0.3069 -2.6020
C 2.0920 1.0277 -1.8256
C 1.0110 0.5411 -0.9038
F 3.2261 1.2986 -1.1309
H 2.3855 -0.3421 0.4853
C -0.9905 -0.4462 0.7449
C -0.3255 0.7674 -1.2246
H -2.4526 -1.9149 3.1467
C -2.0970 -0.9568 1.5925
O -3.2678 -0.7987 1.3581
H 0.5982 -1.2250 1.9573
C 0.3464 -0.6711 1.0661
F 1.7104 2.1738 -2.4445
O -1.6600 -1.6325 2.6742

Harmonic vibrations (cm^-1): 24, 63, 77, 144, 218, 240, 289, 411, 424, 450, 480, 517, 575, 598, 641, 658, 706, 752, 795, 851, 866, 912, 993, 1006, 1040, 1106, 1112, 1119, 1141, 1197, 1222, 1255, 1322, 1340, 1391, 1393, 1408, 1445, 1555, 1627, 1668, 1802, 3086, 3206, 3208, 3220, 3226, 3780
Zero-point energy: 338.3 kJ/mol
Entropy at 298.15 K (vibrations below 60 cm^-1 counted as 60): 421.0 J/(mol K)
Rotational constants (GHz): 2.771, 0.444, 0.387